# Geometry (calculated, isolated molecules, Å, at the energy minimum)

## CCO[C@@H](C(C)C)[C@@H](C)c1ccccc1NC(=O)Nc1nn[nH]n1, C16H24N6O2

48
CCO[C@@H](C(C)C)[C@@H](C)c1ccccc1NC(=O)Nc1nn[nH]n1 C16H24N6O2
H -3.7886 3.0431 2.7597
H 3.8288 -1.4764 -0.6733
C 1.5124 -0.1285 2.8174
H 1.2678 0.9218 2.9704
C -0.5184 2.8870 1.8994
C 0.7588 1.4446 0.3020
H -2.8188 -2.7695 -0.8191
H 3.3618 0.1642 -2.4865
N -2.3842 -1.8963 -1.0651
C -1.6667 3.3211 2.5474
H 0.3976 -2.6992 0.7805
H 0.5112 -0.5665 -0.4739
C -0.5447 1.8558 0.9569
C 0.8761 2.0288 -1.1073
H 1.8670 1.8344 -1.5114
H 3.0298 -1.4882 -3.0200
H 0.1447 1.5986 -1.7938
C -1.7904 1.2881 0.6611
H -1.6063 4.1149 3.2782
H 1.6952 -0.4121 -2.5990
H 0.4340 3.3437 2.1371
H 0.7172 3.1061 -1.0813
C 0.9497 -2.2412 1.6038
N -1.8881 0.2592 -0.3126
C 1.0680 -0.0635 0.3236
C -2.9469 1.7123 1.3100
C -2.4559 -0.9420 -0.0376
C 2.7132 -0.6976 -2.3382
N -0.7014 -1.1016 -3.9750
C 0.7264 -0.7341 1.6595
C -1.7829 -1.8314 -2.2888
N -1.7852 -2.8583 -3.1342
H 2.0081 -2.4749 1.4834
H -1.4053 0.3669 -1.1934
H -3.8846 1.2341 1.0704
H -0.3389 -0.5654 1.8383
O -3.0040 -1.2484 0.9998
H 2.1749 -2.0708 -0.7690
N -1.1285 -0.7534 -2.7814
H 0.6093 -2.7045 2.5294
O 2.4625 -0.1881 0.0421
N -1.1021 -2.3327 -4.1452
C -2.8871 2.7229 2.2574
H 1.2824 -0.6579 3.7421
H 2.5830 -0.2113 2.6314
H 1.5530 1.8976 0.9001
C 2.8037 -1.1879 -0.9060
H -0.9076 -2.8435 -4.9897

Rotational constants (GHz): 0.310, 0.210, 0.166

## CCO[C@@H](C(C)C)[C@H](C)c1ccccc1NC(=O)Nc1nn[nH]n1, C16H24N6O2

48
CCO[C@@H](C(C)C)[C@H](C)c1ccccc1NC(=O)Nc1nn[nH]n1 C16H24N6O2
H -2.5876 0.1642 -4.4844
H 0.9249 0.8765 -2.2068
H -1.5385 -1.5381 -3.0624
H 2.5802 0.3927 -1.7972
C -2.3521 0.3951 -3.4551
H 3.4304 -1.1606 0.0079
H 3.2316 -2.1857 -1.4197
H 2.0600 -2.9848 2.0135
H -2.3287 2.8097 3.1973
C 1.6622 0.8374 -1.3984
C -1.7593 -0.5644 -2.6467
N 0.8461 1.4377 4.6898
N -1.6972 2.2548 2.6456
H 2.3517 2.8540 -1.6325
H 1.6703 -1.2653 1.9044
H -2.5583 2.8992 -1.1875
C 1.9278 2.2201 -0.8548
C -2.1866 2.0132 1.3532
N -1.3914 1.2720 0.5405
N 1.2447 0.7579 3.6463
H 1.3658 1.4468 5.5505
C -2.6411 1.6484 -2.9289
H 1.2858 -3.2926 -0.3462
H 0.9291 -1.3963 -1.7971
H -2.3775 -2.7804 -0.7423
C 1.4135 -2.2540 1.5271
H -0.9605 -3.1493 -1.7249
H -0.5051 0.9212 0.8875
O 1.1672 0.0390 -0.3340
C -0.7572 -1.3709 -0.4775
C -0.5804 1.7875 3.2759
N 0.3382 0.9671 2.7191
C -1.4481 -0.3110 -1.3089
O -3.2668 2.4841 1.0589
C 3.0740 -2.1296 -0.3415
H 2.6269 2.1725 -0.0213
H -0.9371 -3.4760 0.0015
C -1.2887 -2.7759 -0.7541
C -1.7395 0.9618 -0.7978
H -3.1030 2.4077 -3.5437
H 0.3868 -2.4714 1.8221
C 0.7561 -1.2711 -0.7199
H 3.6816 -2.9026 0.1285
C 1.6029 -2.3108 0.0163
N -0.2896 2.1094 4.5336
H -0.9323 -1.1447 0.5760
C -2.3328 1.9319 -1.6070
H 1.0015 2.6737 -0.5052

Rotational constants (GHz): 0.284, 0.222, 0.156

## CCO[C@@H]([C@@H](C)c1cc(C(N)=O)oc1F)[N+](=O)[O-], C10H13FN2O5

31
CCO[C@@H]([C@@H](C)c1cc(C(N)=O)oc1F)[N+](=O)[O-] C10H13FN2O5
H 2.6041 -0.7435 -2.2000
H -1.5434 3.4328 -2.8813
O -2.2832 -0.8197 -0.9471
H 0.0026 3.2679 -2.0396
H -0.4189 1.2857 -3.5055
C 0.5225 0.1572 1.3706
C -0.0638 -0.6312 -1.7769
H 2.3409 0.4581 -0.9323
H -1.5101 2.9496 -1.1807
C -0.9382 1.4083 -2.5506
O -0.2103 0.7022 -1.5405
O 0.0236 1.8143 3.8050
H 3.1167 -1.0802 -0.5431
O -1.3985 -2.5419 -1.9315
C 0.9868 -1.2280 -0.8420
C 2.3472 -0.6078 -1.1496
O -0.0652 -1.5650 2.6822
H 1.0162 -2.2962 -1.0589
H -1.9399 0.9841 -2.6364
C 0.2262 -2.0169 1.4600
F 0.1156 -3.3133 1.3095
N -1.3810 -1.3885 -1.5287
C 0.5980 -1.0479 0.5914
C 0.1233 -0.1980 2.6146
H -0.7167 -1.0756 4.8610
H -0.7692 0.4241 5.7353
H 0.1620 -0.8646 -2.8211
C -0.1336 0.6078 3.8178
N -0.5347 -0.0915 4.9083
C -0.9994 2.8550 -2.1362
H 0.7202 1.1626 1.0461

Rotational constants (GHz): 0.551, 0.297, 0.242

## CCO[C@@H](C(F)F)C(F)(F)c1nnc(S(N)(=O)=O)o1, C7H9F4N3O4S

28
CCO[C@@H](C(F)F)C(F)(F)c1nnc(S(N)(=O)=O)o1 C7H9F4N3O4S
C -0.7311 0.3921 -2.4291
H -1.6471 0.1888 3.4702
F 2.4503 -1.6927 -0.7257
C 0.5499 -0.3825 -0.9782
H -1.9389 0.9663 1.9100
O -3.1974 0.0883 -3.0292
O -1.4667 -0.3433 -4.7711
H 0.7848 0.7202 3.2818
O 0.1982 -0.5420 1.7535
F 2.1802 -1.3897 3.4394
H 2.1462 -0.0231 1.2308
C 2.0734 -1.9320 2.2011
H -1.2273 2.2791 -4.6234
C 1.4705 -0.8810 1.2804
H -2.3850 2.5814 -3.4185
F 3.3188 -2.2623 1.7950
H 1.4658 -2.8316 2.2695
C 1.2685 -1.4032 -0.1388
H 0.4877 1.4982 1.7110
N -0.1167 1.4120 -1.9361
C -1.3024 0.9667 2.7926
N -2.0466 1.9533 -4.1324
C 0.1343 0.7324 2.4059
F 0.5410 -2.5395 -0.1185
O -0.3686 -0.7850 -1.8807
S -1.9848 0.4094 -3.6884
N 0.7417 0.8898 -0.9617
H -1.3988 1.9299 3.2906

Rotational constants (GHz): 0.699, 0.177, 0.157